# Conformers, calculated (gas phase, atoms numbered as in the SMILES, hydrogens last, from a machine-learned potential, ±0.004 eV)

## C/C=C(/C(C)C)C1CC1

conformer: shape, ΔE (eV)
1: C2-C3-C4-C5 117°; C2-C3-C7-C8 125°, 0.000
2: C2-C3-C4-C5 -122°; C2-C3-C7-C8 -41°, 0.042
3: C2-C3-C4-C5 -15°; C2-C3-C7-C8 31°, 0.124

## C/C=C(\C1CC1)[N+](=O)[O-]

1: C2-C3-C4-C5 -49°; C2-C3-N7-O8 -159°, 0.000
2: C2-C3-C4-C5 33°; C2-C3-N7-O8 -15°, 0.135

## C/C=C(\C1CCC1)C1CC1

1: C2-C3-C4-C5 93°; C2-C3-C8-C9 -98°, 0.000
2: C2-C3-C4-C5 140°; C2-C3-C8-C9 -89°, 0.042
3: C2-C3-C4-C5 174°; C2-C3-C8-C9 -95°, 0.079
4: C2-C3-C4-C5 -51°; C2-C3-C8-C9 -28°, 0.097

## C/C=C(/Cc1ccccc1)C1CC1

1: C2-C3-C4-C5 -119°; C3-C4-C5-C6 -116°; C2-C3-C11-C12 -122°, 0.000
2: C2-C3-C4-C5 111°; C3-C4-C5-C6 130°; C2-C3-C11-C12 167°, 0.011
3: C2-C3-C4-C5 10°; C3-C4-C5-C6 85°; C2-C3-C11-C12 -126°, 0.027
4: C2-C3-C4-C5 -110°; C3-C4-C5-C6 -125°; C2-C3-C11-C12 121°, 0.030
5: C2-C3-C4-C5 3°; C3-C4-C5-C6 -95°; C2-C3-C11-C12 47°, 0.031

## C/C=C(\Cc1ccccc1)C1CC1

1: C2-C3-C4-C5 -110°; C3-C4-C5-C6 -118°; C2-C3-C11-C12 -27°, 0.000
2: C2-C3-C4-C5 -110°; C3-C4-C5-C6 57°; C2-C3-C11-C12 -27°, 0.000
3: C2-C3-C4-C5 -106°; C3-C4-C5-C6 -116°; C2-C3-C11-C12 98°, 0.000
4: C2-C3-C4-C5 -114°; C3-C4-C5-C6 62°; C2-C3-C11-C12 -30°, 0.000
5: C2-C3-C4-C5 106°; C3-C4-C5-C6 -68°; C2-C3-C11-C12 -26°, 0.001

## C/C=C(/c1ccc(F)cc1)C1CC1

1: C2-C3-C4-C5 34°; C2-C3-C11-C12 -132°, 0.000
2: C2-C3-C4-C5 -91°; C2-C3-C11-C12 -36°, 0.215